Bonds broken and formed, calculated (isolated molecules, 298.15 K, bond dissociation enthalpies in kcal/mol, machine-learned potential, ±0.5 kcal/mol)

O=C(O)c1ncoc1F + S → O=C(O)S + Fc1cnco1: ΔH 3.7 kcal/mol
  broken: C-C in O=C(O)c1ncoc1F 111.9, S-H in S 90.9
  formed: C-S in O=C(O)S 78.1, C-H in Fc1cnco1 121.0

C=CC(=O)CC(=O)[SiH3] + O → O=C(O)CC(=O)[SiH3] + C=C: ΔH -5.2 kcal/mol
  broken: C-C in C=CC(=O)CC(=O)[SiH3] 96.4, O-H in O 118.6
  formed: C-O in O=C(O)CC(=O)[SiH3] 109.7, C-H in C=C 110.5

C[Si](C)(C)COC(=O)OCS + CCl → C[Si](C)(C)C + O=C(OCS)OCCl: ΔH -4.1 kcal/mol
  broken: Si-C in C[Si](C)(C)COC(=O)OCS 88.1, C-Cl in CCl 83.6
  formed: Si-C in C[Si](C)(C)C 93.0, C-Cl in O=C(OCS)OCCl 82.8